Computed geometry (isolated molecules, Å, at the energy minimum)

31
C9H17NO3Si
H 1.879 2.013 -0.970
H -0.315 1.607 0.411
C -0.457 0.628 0.859
H 3.271 -0.732 2.813
H 2.038 2.729 0.636
H -1.287 -0.798 -1.068
H -2.344 0.983 1.819
H -1.936 -0.726 1.622
C 3.345 0.240 2.323
C -3.019 -0.375 -2.276
O -3.634 -2.141 0.398
H 0.371 -1.141 1.543
C 3.059 -0.999 -0.453
H 3.015 -2.003 -0.028
Si 2.370 0.269 0.731
H -2.854 -1.127 -3.035
C 2.439 1.969 -0.036
H 4.402 0.437 2.136
C 0.592 -0.169 1.101
O -2.362 -2.982 -1.149
O -2.690 0.292 -0.028
N -2.839 -2.054 -0.515
H 2.500 -1.009 -1.390
H -4.202 0.872 -3.473
H -3.908 1.449 -1.735
C -2.363 -0.647 -0.959
H 4.103 -0.784 -0.688
H 2.981 0.995 3.020
H 3.473 2.238 -0.257
C -3.751 0.710 -2.506
C -1.876 0.259 1.156

Structure: C=C[C@@H](OC/C=C/[Si](C)(C)C)[N+](=O)[O-]

31
C14H13F2NO
C 2.011 0.359 3.795
H -0.598 -1.660 -0.144
H -2.975 -0.916 -2.403
C 1.000 -0.335 1.702
F -0.244 2.475 -4.037
C 1.141 -0.529 0.254
H 0.560 -2.400 -2.291
C 2.087 0.164 2.424
O -0.589 -0.827 -2.752
C -0.275 -0.430 3.758
H -0.099 1.000 -1.901
H 1.446 -0.868 -2.317
C 0.732 0.262 5.883
C -2.127 1.001 -2.547
H 2.031 -0.095 -0.190
C 0.826 0.060 4.467
H -2.299 2.070 -2.554
C -0.129 1.122 -4.013
F 1.198 0.837 -4.089
C -0.184 -0.623 2.391
C -0.699 0.578 -2.715
H 2.859 0.740 4.345
C 0.514 -1.348 -2.012
H -1.192 -0.649 4.283
H -0.619 0.709 -4.893
C -3.140 0.150 -2.403
H -1.048 -0.987 1.853
N 0.654 0.425 7.027
C 0.299 -1.198 -0.541
H -4.149 0.515 -2.284
H 3.006 0.399 1.903

Structure: C=C[C@@H](OC/C=C/c1ccc(C#N)cc1)C(F)F

31
C14H13F2NO
C -0.234 -3.078 2.451
H 2.930 -1.648 -0.888
C 0.336 -1.097 1.205
C -0.369 -1.706 2.232
H -2.129 3.651 -2.023
C 1.179 -1.848 0.377
C 1.326 -3.217 0.627
C -0.154 3.486 -2.719
H -0.579 -0.352 -1.118
C 0.156 0.339 -1.540
H 0.254 -0.029 1.062
C -1.092 2.943 0.576
H -1.015 -1.121 2.871
H 1.991 -3.802 0.007
H 0.731 -4.894 1.830
C -1.032 2.220 -0.756
H 2.203 0.083 -2.311
C -0.962 -3.712 3.512
C 0.622 -3.835 1.648
H -0.286 4.192 -3.525
C 1.517 -0.274 -1.554
C -1.159 3.187 -1.901
H -0.151 0.591 -2.558
F -2.211 3.707 0.630
N -1.550 -4.228 4.367
O 0.193 1.526 -0.747
F -1.176 2.039 1.585
C 1.938 -1.240 -0.727
H -0.220 3.572 0.748
H -1.875 1.516 -0.765
H 0.819 3.030 -2.595

Structure: C=C[C@@H](OC/C=C\c1ccc(C#N)cc1)C(F)F

33
C14H16F2O
C -1.197 -0.711 -2.425
C -1.135 -0.108 -1.060
C 1.991 0.753 -3.095
F 2.857 -1.860 -3.699
C -0.701 -1.249 2.464
H -0.425 0.161 6.210
C 1.546 1.972 -3.388
C -0.897 -0.829 0.042
F 0.827 -2.664 -3.750
H -0.676 -2.307 2.237
C -0.625 -0.826 3.787
O -0.228 -0.129 -3.301
H -2.153 -0.500 -2.902
C -0.655 0.527 4.107
H 1.182 -0.867 -1.973
H 0.233 1.705 5.669
H 1.460 -1.239 -4.988
H -1.506 1.498 5.823
H 3.045 0.573 -2.925
H 0.497 2.151 -3.565
C 1.105 -0.452 -2.984
C -0.583 0.996 5.532
H -0.760 -1.900 -0.072
C -0.815 -0.332 1.419
H -0.778 2.506 3.284
C -0.839 1.031 1.742
H -0.910 1.771 0.957
C -0.761 1.447 3.059
H -1.280 0.965 -1.008
H -1.068 -1.794 -2.375
H -0.540 -1.559 4.578
H 2.230 2.806 -3.454
C 1.560 -1.536 -3.945

Structure: C=C[C@@H](OC/C=C/c1ccc(C)cc1)C(F)F